Vibrations, computed (isolated molecules, harmonic):

**N#CC/C=N/CCc1ccccc1, C11H12N2**

Vibrational wavenumbers, cm⁻¹: 22, 37, 64, 82, 125, 144, 226, 280, 320, 356, 359, 412, 436, 478, 505, 569, 588, 629, 714, 766, 784, 839, 860, 891, 926, 950, 967, 988, 1006, 1007, 1020, 1049, 1051, 1068, 1101, 1116, 1174, 1200, 1211, 1232, 1242, 1251, 1312, 1333, 1353, 1364, 1374, 1398, 1464, 1486, 1489, 1510, 1534, 1632, 1654, 1724, 2299, 2998, 3039, 3053, 3061, 3096, 3106, 3130, 3164, 3176, 3187, 3199, 3211
Zero-point energy: 540.6 kJ/mol
Entropy at 298.15 K (vibrations below 60 cm^-1 counted as 60): 458.8 J/(mol K)
Rotational constants (GHz): 0.983, 0.729, 0.473

**COC(=O)C1(C)OCCO1, C6H10O4**

Vibrational wavenumbers, cm⁻¹: 33, 112, 130, 160, 170, 216, 231, 292, 324, 352, 371, 419, 622, 728, 742, 787, 834, 863, 902, 924, 978, 1020, 1078, 1084, 1149, 1167, 1178, 1186, 1223, 1247, 1258, 1296, 1326, 1383, 1390, 1425, 1477, 1491, 1494, 1497, 1508, 1522, 1536, 1792, 3066, 3068, 3070, 3075, 3121, 3140, 3152, 3156, 3171, 3184
Zero-point energy: 431.4 kJ/mol
Entropy at 298.15 K (vibrations below 60 cm^-1 counted as 60): 410.4 J/(mol K)
Rotational constants (GHz): 2.382, 1.090, 0.938

**C=C/C=C(\[SiH3])C(=O)O, C5H8O2Si**

Vibrational wavenumbers, cm⁻¹: 53, 116, 145, 166, 179, 199, 304, 354, 386, 444, 573, 594, 635, 680, 700, 714, 793, 945, 948, 964, 968, 972, 978, 996, 1028, 1180, 1230, 1324, 1349, 1395, 1454, 1615, 1674, 1763, 2256, 2275, 2279, 3149, 3151, 3195, 3249, 3780
Zero-point energy: 305.9 kJ/mol
Entropy at 298.15 K (vibrations below 60 cm^-1 counted as 60): 397.9 J/(mol K)
Rotational constants (GHz): 2.292, 1.180, 0.786